## Electron affinities of radicals (computed, gas phase, 298.15 K, ±0.03 eV)

radical: anion | electron affinity (eV)
[NH]C(CO)C1CC1: [NH-]C(CO)C1CC1 | 1.522
NC(C[O])C1CC1: NC(C[O-])C1CC1 | 2.032
NC(CP(C[O])c1ccncc1Br)C(F)(F)F: NC(CP(C[O-])c1ccncc1Br)C(F)(F)F | 3.168
[NH]S(=O)(=O)c1cnc2cncc(C#CC3CNC3C(N)Cl)c2n1: [NH-]S(=O)(=O)c1cnc2cncc(C#CC3CNC3C(N)Cl)c2n1 | 4.209
NC(Cl)c1cc(C(=O)[N]c2ccccc2)ncn1: NC(Cl)c1cc(C(=O)[N-]c2ccccc2)ncn1 | 3.136